Geometry (computed, isolated molecules, Å, at the energy minimum)

32
C12H18N2
H 1.901 -4.456 1.287
H -2.005 0.620 -1.942
C -0.622 -0.268 0.256
N -0.298 -1.242 1.169
C -1.975 3.978 -2.375
C -1.074 3.381 -0.221
C -0.826 1.039 0.517
H -0.016 -3.284 1.338
H -2.603 2.324 -3.591
C -1.244 2.017 -0.488
H -1.286 5.395 -0.917
C -1.814 1.661 -1.718
H 0.821 -0.207 2.635
H -0.652 1.422 1.514
H 1.965 -0.466 0.097
H -2.254 4.728 -3.101
C -2.165 2.627 -2.650
N 1.778 -2.425 0.813
H 3.397 -3.731 0.690
H 2.093 -4.116 -0.447
C 2.352 -1.461 -0.110
C -1.432 4.350 -1.150
H 2.129 -1.709 -1.160
H -0.010 -2.636 -0.315
C -0.055 -0.855 2.538
C 0.327 -2.453 0.718
H -0.727 -0.643 -0.755
H 0.116 -1.750 3.130
C 2.316 -3.750 0.568
H -0.645 3.680 0.727
H -0.925 -0.327 2.929
H 3.433 -1.444 0.016

Structure: CN(C)CN(C)/C=C/c1ccccc1

22
C5H11BN2O3
H -0.358 2.059 -0.364
H 1.559 1.882 0.817
C 1.565 -2.185 -0.291
N 0.819 -0.063 0.842
C -0.497 0.178 0.572
O -3.359 0.382 0.247
H 2.780 0.602 0.801
H 0.300 -0.959 -1.376
B -2.550 1.390 -0.202
H 1.082 -2.228 -2.257
H 1.871 0.976 -0.675
C 1.256 -1.430 1.002
O -3.166 2.458 -0.806
H 0.481 -1.993 1.524
O 2.281 -3.166 -0.281
H 2.157 -1.470 1.610
H -2.550 3.130 -1.096
H -1.161 -0.618 0.891
C -1.025 1.273 -0.025
C 1.809 0.901 0.416
N 0.987 -1.691 -1.415
H -4.282 0.572 0.068

Structure: CN(/C=C/B(O)O)CC(N)=O

22
C5H11BN2O3
H 3.133 0.881 2.388
H 0.591 -1.960 -1.295
C 1.761 0.474 0.940
C -0.141 -1.243 -0.930
H -1.060 0.039 1.456
O -3.723 -1.089 0.142
H -1.567 -2.701 -0.717
H -1.490 0.915 -1.520
C 1.661 0.303 -0.579
O -2.018 -0.010 1.326
H 2.062 1.202 -1.055
H -4.239 -0.613 0.795
O 0.805 0.339 1.683
H 2.301 -0.537 -0.864
H -0.089 1.992 -1.635
N 0.328 0.062 -1.027
B -2.386 -0.864 0.330
N 2.993 0.792 1.398
C -1.356 -1.654 -0.527
C -0.558 1.205 -1.040
H 3.781 0.865 0.784
H -0.791 1.604 -0.052

Structure: CN(/C=C\B(O)O)CC(N)=O

22
C6H11BN2O2
N 0.259 -0.145 0.945
H 0.552 -3.521 0.467
H 2.067 0.638 0.165
H -0.835 -1.810 1.477
C -0.698 0.358 0.112
N 3.292 -2.154 -0.222
C -0.666 1.527 -0.568
B -1.877 1.947 -1.415
O -1.930 3.108 -2.148
H -3.657 1.513 -2.036
H -1.579 -0.270 0.029
H 0.221 2.147 -0.507
H 0.767 -1.710 2.201
H 2.120 0.073 1.840
H 0.189 -2.295 -0.746
H -1.133 3.630 -2.073
O -2.981 1.136 -1.470
C 0.727 -2.483 0.182
H 1.295 1.589 1.445
C 0.205 -1.545 1.282
C 2.158 -2.310 -0.061
C 1.505 0.577 1.100

Structure: CN(/C=C/B(O)O)CCC#N

21
C5H11BClNO2
H 0.629 0.445 2.353
O -1.880 -2.813 0.097
H -1.300 -2.691 -3.010
H -0.455 -0.983 1.019
C -0.326 -1.214 -1.068
H 2.044 0.246 -1.441
H 2.249 1.735 -0.512
H 1.844 1.558 1.735
O -1.719 -3.036 -2.223
H 0.024 2.943 0.694
H -2.483 -3.542 -0.054
H 0.792 1.492 -1.498
B -1.326 -2.381 -1.080
C 1.524 0.999 -0.850
H 0.120 -0.848 -1.986
H -1.177 1.826 1.367
C 0.007 -0.626 0.105
C 0.863 1.127 1.536
N 0.909 0.379 0.300
Cl -0.160 3.148 3.023
C -0.179 2.235 1.492

Structure: CN(/C=C/B(O)O)CCCl

28
C10H13BClNO2
H -2.283 -0.914 -1.707
C -1.491 -0.988 0.244
H 3.442 -0.369 -0.950
H -2.603 1.156 -0.919
O -2.705 -3.730 -2.040
Cl 5.098 1.922 -0.726
H -2.960 -3.134 -2.742
C 1.671 0.095 0.182
B -2.182 -3.075 -0.950
H 1.129 3.002 1.823
C 2.930 0.359 -0.340
H -0.748 1.637 2.024
C -0.369 0.746 1.518
C 1.010 1.039 0.969
H -1.497 2.301 -0.146
C -1.588 1.295 -0.550
N -1.318 0.340 0.500
H 3.379 3.484 0.902
C 3.532 1.582 -0.070
C 1.634 2.257 1.221
H 1.194 -0.852 -0.038
H -1.962 -4.786 -0.075
H -1.193 -1.632 1.063
O -1.797 -3.859 0.107
C -2.007 -1.552 -0.875
H -0.319 -0.054 2.257
C 2.897 2.537 0.709
H -0.893 1.191 -1.390

Structure: CN(/C=C/B(O)O)Cc1ccc(Cl)cc1